Calculated geometry and vibrations (isolated molecules, Å, at the energy minimum)

**C=C(C)/C=C/C=C/C=C/P(C)C, C11H17P**

29
C=C(C)/C=C/C=C/C=C/P(C)C
C -4.696 1.394 -3.203
C -3.884 0.508 -2.604
C -4.176 -0.964 -2.633
C -2.697 0.975 -1.905
C -1.811 0.187 -1.261
C -0.656 0.703 -0.568
C 0.236 -0.067 0.088
C 1.379 0.470 0.793
C 2.271 -0.276 1.471
P 3.662 0.464 2.360
C 5.019 -0.616 1.747
C 3.412 -0.332 4.000
H -4.480 2.454 -3.177
H -5.588 1.077 -3.725
H -4.282 -1.360 -1.622
H -3.367 -1.514 -3.114
H -5.097 -1.160 -3.177
H -2.528 2.047 -1.908
H -1.956 -0.887 -1.244
H -0.513 1.780 -0.579
H 0.100 -1.144 0.104
H 1.506 1.548 0.772
H 2.143 -1.358 1.494
H 4.763 -1.674 1.827
H 5.233 -0.380 0.706
H 5.918 -0.426 2.332
H 2.522 0.080 4.472
H 4.268 -0.116 4.639
H 3.300 -1.414 3.914

Frequencies (harmonic, cm-1): 26, 46, 47, 69, 126, 150, 167, 182, 200, 212, 213, 242, 250, 270, 304, 324, 383, 411, 452, 515, 521, 591, 688, 706, 721, 791, 801, 832, 859, 862, 890, 901, 908, 930, 950, 968, 991, 1000, 1029, 1040, 1068, 1150, 1165, 1202, 1258, 1310, 1313, 1319, 1327, 1330, 1338, 1360, 1415, 1448, 1467, 1467, 1476, 1482, 1490, 1505, 1606, 1652, 1666, 1677, 3024, 3026, 3036, 3091, 3098, 3111, 3111, 3129, 3130, 3134, 3138, 3141, 3142, 3147, 3149, 3163, 3238
Zero-point energy: 646.4 kJ/mol
Entropy at 298.15 K (vibrations below 60 cm^-1 counted as 60): 518.3 J/(mol K)
Rotational constants (GHz): 3.275, 0.176, 0.174

**C=C(C)/C=C/C=C/C=C\P(C)C, C11H17P**

29
C=C(C)/C=C/C=C/C=C\P(C)C
C -3.641 -0.217 4.387
C -2.459 -0.262 3.750
C -1.175 -0.489 4.492
C -2.413 -0.085 2.306
C -1.294 -0.108 1.553
C -1.304 0.081 0.123
C -0.196 0.063 -0.647
C -0.243 0.267 -2.079
C 0.814 0.274 -2.914
P 2.542 0.023 -2.414
C 3.029 -1.173 -3.723
C 3.263 1.544 -3.158
H -3.707 -0.344 5.459
H -4.561 -0.052 3.843
H -1.361 -0.593 5.558
H -0.675 -1.392 4.139
H -0.487 0.343 4.341
H -3.365 0.080 1.812
H -0.329 -0.271 2.020
H -2.268 0.251 -0.346
H 0.773 -0.106 -0.191
H -1.232 0.431 -2.496
H 0.625 0.445 -3.972
H 2.585 -2.145 -3.513
H 4.113 -1.286 -3.719
H 2.711 -0.842 -4.712
H 2.944 1.679 -4.193
H 2.961 2.413 -2.576
H 4.350 1.474 -3.129

Frequencies (harmonic, cm-1): 20, 42, 47, 69, 125, 146, 180, 201, 205, 212, 215, 231, 250, 272, 295, 354, 387, 454, 479, 520, 555, 628, 689, 704, 723, 739, 742, 831, 859, 859, 890, 900, 907, 925, 958, 968, 993, 999, 1029, 1040, 1068, 1093, 1178, 1209, 1251, 1314, 1316, 1320, 1326, 1329, 1352, 1396, 1416, 1448, 1466, 1467, 1476, 1482, 1490, 1505, 1596, 1648, 1665, 1676, 3023, 3025, 3036, 3099, 3102, 3111, 3112, 3129, 3130, 3133, 3136, 3138, 3141, 3146, 3162, 3165, 3238
Zero-point energy: 646.9 kJ/mol
Entropy at 298.15 K (vibrations below 60 cm^-1 counted as 60): 515.9 J/(mol K)
Rotational constants (GHz): 2.304, 0.208, 0.201